Computed conformers (gas phase, atoms numbered as in the SMILES, hydrogens last, ±0.1 kcal/mol)

**C[C@@H]1[C@@H](C=O)[C@](C)(C(F)F)[C@@H](S)C[C@@]1(F)CCO**

| conformer | shape | relative energy (kcal/mol) |
| --- | --- | --- |
| 1 | C2-C3-C4-O5 40°; C3-C6-C8-F9 63°; C6-C11-S12-H30 77°; C13-C14-C16-C17 83°; C14-C16-C17-O18 -59°; C1 on C2 equatorial; C4 on C3 equatorial; C7 on C6 axial; C8 on C6 equatorial; S12 on C11 equatorial; F15 on C14 axial; C16 on C14 equatorial | 0.00 |
| 2 | C2-C3-C4-O5 42°; C3-C6-C8-F9 -56°; C6-C11-S12-H30 76°; C13-C14-C16-C17 -55°; C14-C16-C17-O18 -70°; C1 on C2 equatorial; C4 on C3 equatorial; C7 on C6 axial; C8 on C6 equatorial; S12 on C11 equatorial; F15 on C14 axial; C16 on C14 equatorial | 1.13 |
| 3 | C2-C3-C4-O5 43°; C3-C6-C8-F9 58°; C6-C11-S12-H30 -86°; C13-C14-C16-C17 -47°; C14-C16-C17-O18 82°; C1 on C2 equatorial; C4 on C3 equatorial; C7 on C6 axial; C8 on C6 equatorial; S12 on C11 equatorial; F15 on C14 axial; C16 on C14 equatorial | 1.83 |
| 4 | C2-C3-C4-O5 42°; C3-C6-C8-F9 -60°; C6-C11-S12-H30 -90°; C13-C14-C16-C17 74°; C14-C16-C17-O18 -179°; C1 on C2 equatorial; C4 on C3 equatorial; C7 on C6 axial; C8 on C6 equatorial; S12 on C11 equatorial; F15 on C14 axial; C16 on C14 equatorial | 2.47 |
| 5 | C2-C3-C4-O5 43°; C3-C6-C8-F9 61°; C6-C11-S12-H30 -153°; C13-C14-C16-C17 73°; C14-C16-C17-O18 180°; C1 on C2 equatorial; C4 on C3 equatorial; C7 on C6 axial; C8 on C6 equatorial; S12 on C11 equatorial; F15 on C14 axial; C16 on C14 equatorial | 2.73 |

**C[C@@H]1[C@@H](C=O)[C@](C)(C(F)F)[C@@H](S)C[C@]1(F)CCO**

| conformer | shape | relative energy (kcal/mol) |
| --- | --- | --- |
| 1 | C2-C3-C4-O5 43°; C3-C6-C8-F9 60°; C6-C11-S12-H30 -154°; C13-C14-C16-C17 52°; C14-C16-C17-O18 68°; C1 on C2 equatorial; C4 on C3 equatorial; C7 on C6 axial; C8 on C6 equatorial; S12 on C11 equatorial; F15 on C14 equatorial; C16 on C14 axial | 0.00 |
| 2 | C2-C3-C4-O5 -104°; C3-C6-C8-F9 60°; C6-C11-S12-H30 80°; C13-C14-C16-C17 50°; C14-C16-C17-O18 168°; C1 on C2 equatorial; C4 on C3 equatorial; C7 on C6 axial; C8 on C6 equatorial; S12 on C11 equatorial; F15 on C14 equatorial; C16 on C14 axial | 1.36 |
| 3 | C2-C3-C4-O5 43°; C3-C6-C8-F9 57°; C6-C11-S12-H30 -83°; C13-C14-C16-C17 -50°; C14-C16-C17-O18 -67°; C1 on C2 equatorial; C4 on C3 equatorial; C7 on C6 axial; C8 on C6 equatorial; S12 on C11 equatorial; F15 on C14 equatorial; C16 on C14 axial | 2.21 |
| 4 | C2-C3-C4-O5 41°; C3-C6-C8-F9 59°; C6-C11-S12-H30 -84°; C13-C14-C16-C17 -50°; C14-C16-C17-O18 -65°; C1 on C2 equatorial; C4 on C3 equatorial; C7 on C6 axial; C8 on C6 equatorial; S12 on C11 equatorial; F15 on C14 equatorial; C16 on C14 axial | 3.21 |
| 5 | C2-C3-C4-O5 44°; C3-C6-C8-F9 60°; C6-C11-S12-H30 -158°; C13-C14-C16-C17 -67°; C14-C16-C17-O18 -179°; C1 on C2 equatorial; C4 on C3 equatorial; C7 on C6 axial; C8 on C6 equatorial; S12 on C11 equatorial; F15 on C14 equatorial; C16 on C14 axial | 4.18 |